**Reaction energies, computed (isolated molecules, 298.15 K, ±0.6 kcal/mol)**

reaction: type | reaction enthalpy (kcal/mol) | ΔG (kcal/mol) | log10 K
COC(=O)CC(C)C(C)C + C (methane) ⇌ CC (ethane) + COC(=O)CCC(C)C: exchange of groups with methane | 2.9 | 2.0 | -1.4
COC(=O)CC(C)C1CC1 + [H][H] (hydrogen) ⇌ COC(=O)CC(C)C(C)C: opening of the three-membered ring with hydrogen | -35.4 | -27.6 | 20.3
COC(=O)CC(C)C=O + NO (hydroxylamine) ⇌ COC(=O)CC(C)C=NO + O (water): oxime formation | -12.3 | -10.6 | 7.8
COC(=O)CC(C)N(C)C + C (methane) ⇌ CC(C)N(C)C + COC(C)=O (methyl acetate): exchange of groups with methane | 3.1 | 0.2 | -0.2
COC(=O)CC(C)N=[N+]=[N-] + C#C (acetylene) ⇌ COC(=O)CC(C)n1ccnn1: addition of acetylene to the azide | -66.5 | -53.6 | 39.3
COC(=O)CC(C)OC + O (water) ⇌ CO (methanol) + COC(C)CC(=O)O: hydrolysis of the C(=O)-O bond | 5.0 | 3.6 | -2.7